**Calculated enthalpies of isomers (isolated molecules, 298.15 K)**

C10H12O3 (±2 kJ/mol):

isomer: relative enthalpy (kJ/mol)
Cc1ccc(C[C@@H](O)C(=O)O)cc1: 0.0
O=C(O)CC[C@@H](O)c1ccccc1: 2.1
CC(=O)O[C@@H](C)Oc1ccccc1: 39.5
CC(=O)O[C@@H](CO)c1ccccc1: 40.1
COc1ccc(COC(C)=O)cc1: 75.4
COC(=O)Cc1ccc(OC)cc1: 88.3
CC(=O)[C@@H](O)COc1ccccc1: 107.9
COc1ccc(CC(=O)CO)cc1: 123.2

C8H14N2O2 (±0.9 kJ/mol):

CC(=O)N[C@@H]1CCC(=O)[C@H](N)C1: 0.0
CC(=O)N[C@@H]1CCC(=O)[C@@H](N)C1: 2.4

C6H14N3OP (±0.9 kJ/mol):

C[P@@](CC(N)=O)[C@H]1CNCN1: 0.0
C[P@@](CC(N)=O)[C@@H]1CNCN1: 8.1

C12H10N4OS (±1.2 kJ/mol):

C=C[C@@H]1CC[C@H](C#Cc2nncc3nnoc23)S1: 0.0
C=C[C@@H]1CC[C@@H](C#Cc2nncc3nnoc23)S1: 2.8

C9H7ClFNO (±2 kJ/mol):

O=C1N[C@@H](F)[C@@H]1c1ccc(Cl)cc1: 0.0
O=C1N[C@@H](Cl)[C@@H]1c1ccc(F)cc1: 11.5
N#C[C@@](O)(CF)c1ccc(Cl)cc1: 40.2

C14H18N4O4 (±1.3 kJ/mol):

CC/C(CO)=C(/C#N)[C@@H]1CCCC[C@H]1OC(=O)c1nnon1: 0.0
CC/C(CO)=C(/C#N)[C@@H]1CCCC[C@@H]1OC(=O)c1nnon1: 5.1
CC/C(CO)=C(\C#N)[C@@H]1CCCC[C@@H]1OC(=O)c1nnon1: 8.5
CC/C(CO)=C(\C#N)[C@@H]1CCCC[C@H]1OC(=O)c1nnon1: 15.8

C8H14O (±1.7 kJ/mol):

C=CC[C@@H](C=O)C(C)C: 0.0
C=C[C@@H](C=O)CC(C)C: 0.2
CCC[C@@H](C=O)C1CC1: 29.9

C8H10O2 (±0.8 kJ/mol):

C#CC[C@@H]1O[C@H]1CC(C)=O: 0.0
C#CC[C@@H]1O[C@@H]1CC(C)=O: 3.3